Calculated electron affinities of radicals (gas phase, 298.15 K, ±0.5 kcal/mol):

radical: anion, electron affinity (kcal/mol)
- C=CC(=O)[CH]S: C=CC(=O)[CH-]S, 45.9
- [CH2]S(=O)CC(=O)C=C: C=CC(=O)CS([CH2-])=O, 49.1
- C=CC(=O)[CH]P(C)C: C=CC(=O)[CH-]P(C)C, 49.1
- [CH2]C(=O)OCC(=O)C=C: C=CC(=O)COC([CH2-])=O, 49.9
- C=CC(=O)[CH]OC(C)=O: C=CC(=O)[CH-]OC(C)=O, 51.5
- C=CC(=O)C[S]: C=CC(=O)C[S-], 59.2
- C=CC(=O)[CH]S(C)=O: C=CC(=O)[CH-]S(C)=O, 64.2